Vibrations (computed, gas phase, harmonic)

CC(C)(C)/C=C\C(=O)COC(F)(F)F, C9H13F3O2

Harmonic vibrations (cm^-1): 14, 33, 43, 73, 96, 148, 164, 217, 235, 249, 266, 271, 300, 350, 362, 366, 404, 416, 444, 491, 517, 595, 627, 664, 679, 703, 721, 774, 860, 870, 942, 954, 960, 968, 1008, 1025, 1060, 1066, 1105, 1186, 1197, 1237, 1247, 1248, 1261, 1317, 1319, 1329, 1386, 1396, 1401, 1425, 1461, 1484, 1486, 1494, 1499, 1509, 1517, 1532, 1663, 1748, 3026, 3031, 3038, 3085, 3099, 3103, 3104, 3113, 3125, 3147, 3147, 3157, 3176
Zero-point energy: 561 kJ/mol
Entropy at 298.15 K (vibrations below 60 cm^-1 counted as 60): 509.2 J/(mol K)
Rotational constants (GHz): 1.346, 0.348, 0.322

CC(C)(C)/C=C\C(=O)COc1ccccc1, C14H18O2

Harmonic vibrations (cm^-1): 22, 30, 47, 68, 100, 142, 161, 220, 225, 247, 265, 274, 280, 302, 353, 364, 367, 403, 418, 426, 483, 516, 527, 588, 623, 650, 700, 706, 718, 765, 776, 804, 836, 860, 903, 940, 954, 960, 968, 980, 998, 1007, 1014, 1024, 1046, 1060, 1066, 1100, 1110, 1171, 1184, 1199, 1236, 1247, 1258, 1262, 1289, 1326, 1332, 1362, 1376, 1396, 1399, 1424, 1457, 1483, 1483, 1493, 1494, 1499, 1508, 1516, 1532, 1534, 1638, 1652, 1663, 1744, 3025, 3029, 3035, 3054, 3097, 3101, 3102, 3111, 3112, 3123, 3145, 3151, 3173, 3185, 3192, 3205, 3211, 3216
Zero-point energy: 759 kJ/mol
Entropy at 298.15 K (vibrations below 60 cm^-1 counted as 60): 526.9 J/(mol K)
Rotational constants (GHz): 0.822, 0.346, 0.291

CC(C)(C)/C=C\C(=O)C[N+](=O)[O-], C8H13NO3

Harmonic vibrations (cm^-1): 18, 48, 65, 89, 120, 198, 211, 227, 242, 250, 277, 299, 359, 367, 403, 419, 466, 526, 609, 622, 712, 727, 757, 821, 894, 947, 956, 965, 966, 968, 997, 1011, 1062, 1064, 1104, 1212, 1239, 1248, 1261, 1328, 1346, 1398, 1400, 1413, 1426, 1452, 1462, 1485, 1494, 1499, 1510, 1517, 1532, 1624, 1660, 1769, 3027, 3035, 3038, 3095, 3101, 3104, 3105, 3115, 3124, 3153, 3155, 3159, 3164
Zero-point energy: 541 kJ/mol
Entropy at 298.15 K (vibrations below 60 cm^-1 counted as 60): 475.8 J/(mol K)
Rotational constants (GHz): 2.348, 0.412, 0.404

CC(C)(C)/C=C\C(=O)Cc1ccco1, C12H16O2

Harmonic vibrations (cm^-1): 10, 22, 45, 80, 115, 151, 203, 216, 235, 250, 274, 300, 311, 352, 368, 376, 414, 421, 506, 610, 620, 653, 711, 732, 745, 752, 810, 831, 861, 880, 899, 924, 946, 955, 959, 966, 967, 1014, 1030, 1061, 1063, 1090, 1120, 1179, 1219, 1240, 1243, 1248, 1262, 1288, 1318, 1331, 1395, 1398, 1424, 1426, 1458, 1465, 1483, 1494, 1499, 1508, 1516, 1532, 1546, 1638, 1658, 1747, 3024, 3031, 3035, 3058, 3098, 3100, 3102, 3111, 3120, 3136, 3152, 3157, 3170, 3258, 3269, 3294
Zero-point energy: 667 kJ/mol
Entropy at 298.15 K (vibrations below 60 cm^-1 counted as 60): 499.1 J/(mol K)
Rotational constants (GHz): 1.389, 0.345, 0.322

CC(C)(C)CC(=O)/C=C/[C@@H]1CO1, C10H16O2

Harmonic vibrations (cm^-1): 30, 40, 84, 117, 124, 146, 175, 227, 258, 269, 283, 294, 318, 333, 394, 399, 411, 475, 563, 585, 735, 778, 808, 833, 880, 919, 928, 950, 956, 963, 964, 974, 1007, 1048, 1065, 1069, 1098, 1103, 1165, 1175, 1186, 1245, 1274, 1295, 1302, 1320, 1323, 1394, 1400, 1400, 1426, 1429, 1446, 1485, 1494, 1499, 1510, 1517, 1524, 1531, 1690, 1755, 2999, 3021, 3026, 3030, 3035, 3092, 3095, 3096, 3104, 3113, 3137, 3138, 3139, 3170, 3184, 3214
Zero-point energy: 634 kJ/mol
Entropy at 298.15 K (vibrations below 60 cm^-1 counted as 60): 480.1 J/(mol K)
Rotational constants (GHz): 2.379, 0.352, 0.336